Calculated tautomeric equilibria (isolated molecules, 298.15 K, from a machine-learned potential, ±0.5 kcal/mol)

{"tautomer_a": "CC(=O)c1cccc(C(=O)O)n1", "tautomer_b": "C=C(O)c1cccc(C(=O)O)n1", "delta_h_a_to_b_kcal_per_mol": 10.1, "delta_g_a_to_b_kcal_per_mol": 10.6}
{"tautomer_a": "O=C(CC1CC1)N=CCl", "tautomer_b": "OC(=CC1CC1)N=CCl", "delta_h_a_to_b_kcal_per_mol": 12.1, "delta_g_a_to_b_kcal_per_mol": 12.5}